**Reaction thermochemistry, computed (isolated molecules, 298.15 K, machine-learned potential, ±0.5 kcal/mol)**

{"reaction": "CC(=O)C=C[SiH3] + C#N ⇌ CC(O)(C#N)C=C[SiH3]", "reaction_enthalpy_kcal_per_mol": -8.4, "gibbs_energy_of_reaction_kcal_per_mol": 2.2}
{"reaction": "CC(=O)C=C[SiH3] + [H][H] ⇌ CC(O)C=C[SiH3]", "reaction_enthalpy_kcal_per_mol": -12.3, "gibbs_energy_of_reaction_kcal_per_mol": -4.3}
{"reaction": "CC(=O)C=C[SiH3] + Br ⇌ CC(=O)CC([SiH3])Br", "reaction_enthalpy_kcal_per_mol": -13.8, "gibbs_energy_of_reaction_kcal_per_mol": -3.2}
{"reaction": "CC(=O)C=C[SiH3] + CO ⇌ COC(C)(O)C=C[SiH3]", "reaction_enthalpy_kcal_per_mol": -6.9, "gibbs_energy_of_reaction_kcal_per_mol": 5.4}
{"reaction": "CC(=O)C=C[SiH3] + O ⇌ CC(=O)CC(O)[SiH3]", "reaction_enthalpy_kcal_per_mol": -5.6, "gibbs_energy_of_reaction_kcal_per_mol": 4.9}
{"reaction": "CC(=O)C=C[SiH3] + BrBr ⇌ CC(=O)C(Br)C([SiH3])Br", "reaction_enthalpy_kcal_per_mol": -24.0, "gibbs_energy_of_reaction_kcal_per_mol": -13.2}
{"reaction": "CC(=O)C=C[SiH3] + C=CC=C ⇌ CC(=O)C1CC=CCC1[SiH3]", "reaction_enthalpy_kcal_per_mol": -34.9, "gibbs_energy_of_reaction_kcal_per_mol": -21.1}
{"reaction": "CC(=O)C=C[SiH3] + [H][H] ⇌ CC(=O)CC[SiH3]", "reaction_enthalpy_kcal_per_mol": -27.6, "gibbs_energy_of_reaction_kcal_per_mol": -20.3}